Heats of reaction, computed (gas phase, 298.15 K, from a machine-learned potential, ±4 kJ/mol):

{"reaction": "C=CCCC(CCl)C(C)C + bromine, BrBr = CC(C)C(CCl)CCC(Br)CBr", "reaction_enthalpy_kj_per_mol": -123}
{"reaction": "C=CCCC(CCl)C(C)C + hydrogen, [H][H] = CCCCC(CCl)C(C)C", "reaction_enthalpy_kj_per_mol": -122}
{"reaction": "C=CCCC(CCl)C(C)C + water, O = CC(O)CCC(CCl)C(C)C", "reaction_enthalpy_kj_per_mol": -51}
{"reaction": "C=CCCC(CCl)C(C)C + water, O = CC(C)C(CCl)CCCCO", "reaction_enthalpy_kj_per_mol": -31}
{"reaction": "C=CCCC(CCl)C(C)C + methane, C = C=CCCC + CC(C)CCCl", "reaction_enthalpy_kj_per_mol": 10}
{"reaction": "C=CCCC(CCl)C(C)C + 1,3-butadiene, C=CC=C = CC(C)C(CCl)CCC1CC=CCC1", "reaction_enthalpy_kj_per_mol": -162}
{"reaction": "C=CCCC(CCl)C(C)C + hydrogen chloride, Cl = CC(Cl)CCC(CCl)C(C)C", "reaction_enthalpy_kj_per_mol": -75}
{"reaction": "C=CCCC(CCl)C(C)C + chlorine, ClCl = C=CCCC(C(C)C)C(Cl)Cl + hydrogen chloride, Cl", "reaction_enthalpy_kj_per_mol": -112}
{"reaction": "CCSc1oc(SCC(=O)O)c(OC)c1OC(C)N + chlorine, ClCl = CCSc1oc(SCC(=O)O)c(OC)c1OC(C)(N)Cl + hydrogen chloride, Cl", "reaction_enthalpy_kj_per_mol": -139}
{"reaction": "CCSc1oc(SCC(=O)O)c(OC)c1OC(C)N + methylamine, CN = CCSc1oc(SCC(=O)NC)c(OC)c1OC(C)N + water, O", "reaction_enthalpy_kj_per_mol": -39}
{"reaction": "CCSc1oc(SCC(=O)O)c(OC)c1OC(C)N + hydrogen peroxide, OO = CCS(=O)c1oc(SCC(=O)O)c(OC)c1OC(C)N + water, O", "reaction_enthalpy_kj_per_mol": -201}
{"reaction": "CCSc1oc(SCC(=O)O)c(OC)c1OC(C)N + methane, C = ethane, CC + COc1c(SCC(=O)O)oc(SC)c1OC(C)N", "reaction_enthalpy_kj_per_mol": 12}
{"reaction": "CCSc1oc(SCC(=O)O)c(OC)c1OC(C)N = CCSc1oc(SC)c(OC)c1OC(C)N + carbon dioxide, O=C=O", "reaction_enthalpy_kj_per_mol": -39}
{"reaction": "CCSc1oc(SCC(=O)O)c(OC)c1OC(C)N + hydrogen peroxide, OO = CCSc1oc(S(=O)CC(=O)O)c(OC)c1OC(C)N + water, O", "reaction_enthalpy_kj_per_mol": -206}
{"reaction": "CCSc1oc(SCC(=O)O)c(OC)c1OC(C)N + methanol, CO = CCSc1oc(SCC(=O)OC)c(OC)c1OC(C)N + water, O", "reaction_enthalpy_kj_per_mol": -25}
{"reaction": "CCSc1oc(SCC(=O)O)c(OC)c1OC(C)N + chlorine, ClCl = CCSc1oc(SC(Cl)C(=O)O)c(OC)c1OC(C)N + hydrogen chloride, Cl", "reaction_enthalpy_kj_per_mol": -108}